Calculated heats of reaction (gas phase, 298.15 K, ±0.9 kcal/mol)

reaction,heat of reaction (kcal/mol),ΔG (kcal/mol)
CSc1ccc2cccc(C(F)(F)F)c2c1 + OO (hydrogen peroxide) = CS(=O)c1ccc2cccc(C(F)(F)F)c2c1 + O (water),-49.2,-47.8
CSc1ccc2cccc(C(F)(F)F)c2c1 + O[N+](=O)[O-] (nitric acid) = CSc1ccc2ccc([N+](=O)[O-])c(C(F)(F)F)c2c1 + O (water),-19.8,-18.3
CSc1ccc2cccc(C(F)(F)F)c2c1 + ClCl (chlorine) = FC(F)(F)c1cccc2ccc(SCCl)cc12 + Cl (hydrogen chloride),-25.0,-24.2
CSc1ccc2cccc(C(F)(F)F)c2c1 + ClCl (chlorine) = CSc1ccc2c(Cl)ccc(C(F)(F)F)c2c1 + Cl (hydrogen chloride),-28.8,-28.2
CSc1ccc2cccc(C(N)=O)c2c1 + O (water) = CSc1ccc2cccc(C(=O)O)c2c1 + N (ammonia),0.5,0.8
CSc1ccc2cccc(C(N)=O)c2c1 + ClCl (chlorine) = CSc1cc2c(C(N)=O)cccc2cc1Cl + Cl (hydrogen chloride),-26.0,-25.7
CSc1ccc2cccc(C(N)=O)c2c1 + O[N+](=O)[O-] (nitric acid) = CSc1ccc2ccc([N+](=O)[O-])c(C(N)=O)c2c1 + O (water),-26.1,-24.5
CSc1ccc2cccc(C(N)=O)c2c1 + C (methane) = CSc1ccc2cccc(C)c2c1 + NC=O (formamide),8.3,5.3
CSc1ccc2cccc(C3CC3)c2c1 + [H][H] (hydrogen) = CSc1ccc2cccc(C(C)C)c2c1,-35.6,-27.3
CSc1ccc2cccc(C3CC3)c2c1 + ClCl (chlorine) = CSc1ccc2cccc(C3(Cl)CC3)c2c1 + Cl (hydrogen chloride),-29.5,-28.5
CSc1ccc2cccc(C3CC3)c2c1 + OO (hydrogen peroxide) = CS(=O)c1ccc2cccc(C3CC3)c2c1 + O (water),-50.6,-49.2
CSc1ccc2cccc(C3CC3)c2c1 + [H][H] (hydrogen) = CCCc1cccc2ccc(SC)cc12,-34.4,-27.1
CSc1ccc2cccc(F)c2c1 + ClCl (chlorine) = CSc1ccc2cc(Cl)cc(F)c2c1 + Cl (hydrogen chloride),-28.8,-28.2
CSc1ccc2cccc(F)c2c1 + ClCl (chlorine) = Fc1cccc2ccc(SCCl)cc12 + Cl (hydrogen chloride),-25.4,-24.8
CSc1ccc2cccc(F)c2c1 + ClCl (chlorine) = CSc1ccc2ccc(Cl)c(F)c2c1 + Cl (hydrogen chloride),-26.9,-26.4
CSc1ccc2cccc(F)c2c1 + O[N+](=O)[O-] (nitric acid) = CSc1ccc2cc([N+](=O)[O-])cc(F)c2c1 + O (water),-30.1,-28.6